Calculated conformers (gas phase, atoms numbered as in the SMILES, hydrogens last, ±0.1 kcal/mol)

**c1nonc1CS[C@H]1CCCC[C@H]2CCO[C@@H]21**

conformer	shape	relative energy (kcal/mol)
1	N4-C5-C6-S7 109°; C5-C6-S7-C8 -68°; C6-S7-C8-C9 153°	0.00
2	N4-C5-C6-S7 -92°; C5-C6-S7-C8 -59°; C6-S7-C8-C9 167°	0.13
3	N4-C5-C6-S7 -117°; C5-C6-S7-C8 67°; C6-S7-C8-C9 125°	0.24
4	N4-C5-C6-S7 171°; C5-C6-S7-C8 99°; C6-S7-C8-C9 168°	1.43
5	N4-C5-C6-S7 116°; C5-C6-S7-C8 170°; C6-S7-C8-C9 155°	1.73

**c1nonc1CS[C@H]1CCCC[C@@H]2CCO[C@@H]21**

conformer	shape	relative energy (kcal/mol)
1	N4-C5-C6-S7 106°; C5-C6-S7-C8 -64°; C6-S7-C8-C9 154°	0.00
2	N4-C5-C6-S7 -92°; C5-C6-S7-C8 -51°; C6-S7-C8-C9 163°	0.88
3	N4-C5-C6-S7 123°; C5-C6-S7-C8 127°; C6-S7-C8-C9 158°	1.23
4	N4-C5-C6-S7 -130°; C5-C6-S7-C8 87°; C6-S7-C8-C9 165°	2.10
5	N4-C5-C6-S7 -124°; C5-C6-S7-C8 -151°; C6-S7-C8-C9 160°	2.40

**c1nonc1S[C@H]1CCS[C@H]2CC[C@H]3NCNC[C@@]321**

conformer	shape	relative energy (kcal/mol)
1	N4-C5-S6-C7 5°; C5-S6-C7-C8 77°; S6 on C7 axial; C12 on C11 axial; C18 on C19 axial; C14 on C19 equatorial; C13 on C14 equatorial; C7 on C19 axial; C11 on C19 equatorial	0.00
2	N4-C5-S6-C7 128°; C5-S6-C7-C8 94°; S6 on C7 axial; C12 on C11 axial; C18 on C19 axial; C14 on C19 equatorial; C13 on C14 equatorial; C7 on C19 axial; C11 on C19 equatorial	4.21